Relaxed molecules: calculated positions (Å); atoms in no particular order

| atom | x (Å) | y (Å) | z (Å) |
| --- | --- | --- | --- |
| Br1 | -0.274 | 1.446 | -2.553 |
| O2 | 1.827 | 0.208 | -1.220 |
| H3 | -0.641 | -0.924 | 2.299 |
| H4 | 1.355 | -0.621 | -1.009 |
| H5 | 1.055 | -1.130 | 1.807 |
| O6 | 1.528 | 2.369 | -0.654 |
| C7 | 0.056 | 0.780 | 0.273 |
| C8 | 0.927 | 1.176 | -0.915 |
| H9 | 0.670 | 0.999 | 1.148 |
| H10 | -2.337 | -0.587 | 0.509 |
| H11 | 2.102 | 2.587 | -1.396 |
| H12 | -0.140 | -2.366 | 1.403 |
| H13 | -0.839 | 1.402 | 0.314 |
| H14 | -1.706 | -2.009 | -0.346 |
| N15 | -0.233 | -0.648 | 0.226 |
| C16 | 0.021 | -1.295 | 1.507 |
| C17 | -1.592 | -0.934 | -0.220 |
| H18 | -1.780 | -0.451 | -1.174 |

Bonds of each atom but hydrogen, with their lengths:
Br1: C8 2.049
O2: H4 0.977, C8 1.356
O6: C8 1.361, H11 0.963
C7: C8 1.525, H9 1.091, H13 1.091, N15 1.458
C8: Br1 2.049, O2 1.356, O6 1.361, C7 1.525
N15: C7 1.458, C16 1.457, C17 1.459
C16: H3 1.097, H5 1.089, H12 1.088, N15 1.457
C17: H10 1.099, H14 1.088, N15 1.459, H18 1.086

SMILES: CN(C)CC(O)(O)Br

Atoms in the order of the SMILES: C16, N15, C17, C7, C8, O6, O2, Br1


| atom | x (Å) | y (Å) | z (Å) |
| --- | --- | --- | --- |
| H1 | -2.276 | 0.233 | 0.230 |
| O2 | 0.033 | -0.027 | 0.009 |
| H3 | 0.760 | 1.389 | 1.328 |
| H4 | 0.682 | -2.620 | 0.150 |
| C5 | -2.164 | 1.262 | 0.548 |
| C6 | 1.206 | -0.615 | -0.307 |
| N7 | -1.121 | 1.927 | 0.695 |
| F8 | -3.341 | 1.832 | 0.801 |
| H9 | 0.221 | -2.110 | -1.468 |
| C10 | 0.151 | 1.345 | 0.427 |
| H11 | 1.936 | -2.442 | -1.097 |
| C12 | 1.003 | -2.043 | -0.715 |
| H13 | 0.647 | 1.913 | -0.355 |
| O14 | 2.263 | -0.043 | -0.247 |

Bonds of each atom but hydrogen, with their lengths:
O2: C6 1.350, C10 1.439
C5: H1 1.083, N7 1.246, F8 1.332
C6: O2 1.350, C12 1.499, O14 1.203
N7: C5 1.246, C10 1.424
F8: C5 1.332
C10: O2 1.439, H3 1.088, N7 1.424, H13 1.086
C12: H4 1.088, C6 1.499, H9 1.088, H11 1.084
O14: C6 1.203

Double bonds: C5=N7, C6=O14

SMILES: CC(=O)OC/N=C/F

Atoms in the order of the SMILES: C12, C6, O14, O2, C10, N7, C5, F8


| atom | x (Å) | y (Å) | z (Å) |
| --- | --- | --- | --- |
| C1 | 0.869 | -2.420 | -0.297 |
| H2 | 1.390 | 1.464 | 0.438 |
| C3 | -0.316 | -0.876 | 0.645 |
| C4 | -0.260 | -1.501 | -0.802 |
| H5 | -2.280 | 3.617 | 1.294 |
| S6 | -2.120 | 1.188 | 1.156 |
| C7 | -0.251 | 2.893 | 0.846 |
| H8 | 0.472 | -3.383 | 0.017 |
| H9 | 1.868 | -0.741 | 0.670 |
| C10 | -0.545 | 0.584 | 0.812 |
| C11 | -1.588 | 2.813 | 1.113 |
| O12 | -0.821 | 0.104 | -2.429 |
| C13 | 0.347 | 1.614 | 0.671 |
| H14 | 0.287 | 3.826 | 0.778 |
| H15 | -0.440 | 0.794 | -2.987 |
| H16 | 1.706 | -2.563 | -0.974 |
| O17 | 1.359 | -0.170 | -1.991 |
| C18 | 0.211 | -0.483 | -1.794 |
| H19 | -1.185 | -1.952 | -1.151 |
| C20 | 1.090 | -1.465 | 0.895 |
| H21 | 1.267 | -1.898 | 1.877 |
| H22 | -1.060 | -1.440 | 1.209 |

Bonds of each atom but hydrogen, with their lengths:
C1: C4 1.541, H8 1.088, H16 1.086, C20 1.543
C3: C4 1.577, C10 1.487, C20 1.545, H22 1.091
C4: C1 1.541, C3 1.577, C18 1.497, H19 1.087
S6: C10 1.722, C11 1.710
C7: C11 1.366, C13 1.423, H14 1.079
C10: C3 1.487, S6 1.722, C13 1.370
C11: H5 1.076, S6 1.710, C7 1.366
O12: H15 0.966, C18 1.346
C13: H2 1.079, C7 1.423, C10 1.370
O17: C18 1.206
C18: C4 1.497, O12 1.346, O17 1.206
C20: C1 1.543, C3 1.545, H9 1.086, H21 1.088

Double bond: O17=C18
Aromatic bonds: S6:C10, S6:C11, C7:C11, C7:C13, C10:C13

SMILES: O=C(O)[C@H]1CC[C@H]1c1cccs1

Atoms in the order of the SMILES: O17, C18, O12, C4, C1, C20, C3, C10, C13, C7, C11, S6


| atom | x (Å) | y (Å) | z (Å) |
| --- | --- | --- | --- |
| C1 | 0.713 | -0.143 | -0.088 |
| O2 | -1.478 | -0.819 | -0.736 |
| H3 | -3.236 | -1.486 | -1.473 |
| H4 | -1.893 | -2.642 | -1.627 |
| C5 | -0.597 | -1.586 | 1.361 |
| C6 | -0.303 | -1.243 | -0.094 |
| O7 | 2.746 | 1.834 | 0.084 |
| H8 | 0.113 | -2.137 | -0.575 |
| H9 | 1.495 | 2.362 | 1.715 |
| H10 | 1.540 | 2.799 | -1.354 |
| C11 | 1.919 | 2.753 | 0.800 |
| H12 | -2.672 | -2.383 | -0.051 |
| C13 | 1.479 | 2.169 | -0.474 |
| C14 | -2.362 | -1.897 | -0.979 |
| O15 | -0.014 | -2.432 | 1.989 |
| H16 | 2.285 | 3.771 | 0.826 |
| H17 | 1.685 | -0.392 | 0.319 |
| H18 | -1.386 | -0.956 | 1.814 |
| H19 | -0.501 | 1.340 | -0.939 |
| C20 | 0.465 | 1.093 | -0.518 |

Bonds of each atom but hydrogen, with their lengths:
C1: C6 1.497, H17 1.083, C20 1.332
O2: C6 1.404, C14 1.415
C5: C6 1.524, O15 1.204, H18 1.107
C6: C1 1.497, O2 1.404, C5 1.524, H8 1.097
O7: C11 1.429, C13 1.424
C11: O7 1.429, H9 1.082, C13 1.469, H16 1.082
C13: O7 1.424, H10 1.084, C11 1.469, C20 1.479
C14: O2 1.415, H3 1.085, H4 1.093, H12 1.092
O15: C5 1.204
C20: C1 1.332, C13 1.479, H19 1.082

Double bonds: C1=C20, C5=O15

SMILES: CO[C@H](C=O)/C=C/[C@H]1CO1

Atoms in the order of the SMILES: C14, O2, C6, C5, O15, C1, C20, C13, C11, O7


| atom | x (Å) | y (Å) | z (Å) |
| --- | --- | --- | --- |
| O1 | -1.464 | 3.558 | -3.533 |
| H2 | -3.148 | 3.100 | -2.418 |
| H3 | -1.246 | 0.891 | -3.340 |
| H4 | 1.562 | 0.728 | 2.666 |
| H5 | -3.060 | 2.443 | -4.052 |
| C6 | 2.102 | -1.293 | 3.110 |
| H7 | -1.031 | 3.822 | -2.717 |
| H8 | 1.261 | -3.988 | 1.224 |
| C9 | 2.014 | -2.623 | 2.703 |
| C10 | 1.497 | -0.304 | 2.350 |
| C11 | -1.112 | 1.574 | -1.339 |
| C12 | -0.541 | 0.363 | -0.699 |
| H13 | 2.638 | -1.044 | 4.015 |
| C14 | -2.479 | 2.650 | -3.156 |
| C15 | 0.178 | 0.469 | 0.428 |
| H16 | -2.700 | 0.637 | -2.392 |
| N17 | 3.130 | -4.490 | 4.113 |
| H18 | 0.192 | -2.229 | -0.119 |
| O19 | -0.942 | 2.687 | -0.871 |
| H20 | 0.311 | 1.469 | 0.826 |
| C21 | -1.906 | 1.359 | -2.603 |
| C22 | 1.322 | -2.954 | 1.533 |
| C23 | 0.723 | -1.959 | 0.783 |
| H24 | -0.734 | -0.589 | -1.176 |
| C25 | 0.799 | -0.619 | 1.181 |
| C26 | 2.632 | -3.655 | 3.482 |

Bonds of each atom but hydrogen, with their lengths:
O1: H7 0.961, C14 1.413
C6: C9 1.394, C10 1.386, H13 1.081
C9: C6 1.394, C22 1.399, C26 1.433
C10: H4 1.081, C6 1.386, C25 1.397
C11: C12 1.484, O19 1.219, C21 1.508
C12: C11 1.484, C15 1.341, H24 1.082
C14: O1 1.413, H2 1.093, H5 1.088, C21 1.517
C15: C12 1.341, H20 1.084, C25 1.462
N17: C26 1.159
O19: C11 1.219
C21: H3 1.094, C11 1.508, C14 1.517, H16 1.094
C22: H8 1.081, C9 1.399, C23 1.383
C23: H18 1.081, C22 1.383, C25 1.400
C25: C10 1.397, C15 1.462, C23 1.400
C26: C9 1.433, N17 1.159

Double bonds: C11=O19, C12=C15
Triple bond: N17#C26
Aromatic bonds: C6:C9, C6:C10, C9:C22, C10:C25, C22:C23, C23:C25

SMILES: N#Cc1ccc(/C=C/C(=O)CCO)cc1

Atoms in the order of the SMILES: N17, C26, C9, C6, C10, C25, C15, C12, C11, O19, C21, C14, O1, C23, C22


| atom | x (Å) | y (Å) | z (Å) |
| --- | --- | --- | --- |
| H1 | -0.198 | -2.819 | 1.399 |
| H2 | -0.712 | -3.235 | -0.992 |
| H3 | 1.314 | -2.031 | 0.944 |
| H4 | 1.233 | 0.397 | 0.603 |
| C5 | 0.133 | 2.583 | 0.266 |
| H6 | -0.236 | 4.654 | 0.022 |
| C7 | 0.287 | -2.219 | 0.626 |
| C8 | -0.443 | -0.926 | 0.448 |
| H9 | -1.299 | 3.591 | -0.938 |
| H10 | 0.817 | -3.974 | -0.511 |
| O11 | 1.313 | 2.659 | 0.462 |
| C12 | -0.798 | 3.727 | 0.018 |
| H13 | -1.513 | -0.956 | 0.281 |
| C14 | 0.313 | -3.023 | -0.669 |
| O15 | -0.554 | 1.406 | 0.240 |
| H16 | 0.699 | -1.465 | -1.746 |
| H17 | -1.563 | 3.749 | 0.792 |
| C18 | 0.175 | 0.251 | 0.444 |
| O19 | 1.034 | -2.363 | -1.690 |

Bonds of each atom but hydrogen, with their lengths:
C5: O11 1.199, C12 1.496, O15 1.363
C7: H1 1.092, H3 1.091, C8 1.495, C14 1.525
C8: C7 1.495, H13 1.083, C18 1.329
O11: C5 1.199
C12: C5 1.496, H6 1.084, H9 1.088, H17 1.088
C14: H2 1.095, C7 1.525, H10 1.088, O19 1.413
O15: C5 1.363, C18 1.381
C18: H4 1.080, C8 1.329, O15 1.381
O19: C14 1.413, H16 0.960

Double bonds: C5=O11, C8=C18

SMILES: CC(=O)O/C=C/CCO

Atoms in the order of the SMILES: C12, C5, O11, O15, C18, C8, C7, C14, O19